# Bonds broken and formed (calculated, isolated molecules, 298.15 K, bond dissociation enthalpies in kJ/mol, ±2 kJ/mol)

CC(Br)c1ccc(C(F)(F)F)cc1 + ammonia, N → CC(N)Br + trifluoromethylbenzene, FC(F)(F)c1ccccc1
Broken: C-C in CC(Br)c1ccc(C(F)(F)F)cc1 424, N-H in ammonia, N 449
Formed: C-N in CC(N)Br 378, C-H in trifluoromethylbenzene, FC(F)(F)c1ccccc1 473
ΔH = 873 - 851 = 22 kJ/mol

CC(Br)c1ccccc1 + hydrogen fluoride, F → FCC(Br)c1ccccc1 + hydrogen, [H][H]
Broken: C-H in CC(Br)c1ccccc1 417, F-H in hydrogen fluoride, F 570
Formed: C-F in FCC(Br)c1ccccc1 458, H-H in hydrogen, [H][H] 435
ΔH = 987 - 893 = 94 kJ/mol

CC(Br)c1ccco1 + hydrogen chloride, Cl → CC(Cl)Br + furan, c1ccoc1
Broken: C-C in CC(Br)c1ccco1 460, Cl-H in hydrogen chloride, Cl 431
Formed: C-Cl in CC(Cl)Br 336, C-H in furan, c1ccoc1 502
ΔH = 891 - 838 = 53 kJ/mol

CC(Br)c1ccncc1 + methane, C → Cc1cnccc1C(C)Br + hydrogen, [H][H]
Broken: C-H in CC(Br)c1ccncc1 474, C-H in methane, C 438
Formed: C-C in Cc1cnccc1C(C)Br 435, H-H in hydrogen, [H][H] 435
ΔH = 912 - 870 = 42 kJ/mol

CC(C)(C)CC(Br)c1cccs1 + hydrogen bromide, Br → bromomethane, CBr + CC(C)CC(Br)c1cccs1
Broken: C-C in CC(C)(C)CC(Br)c1cccs1 355, Br-H in hydrogen bromide, Br 365
Formed: C-Br in bromomethane, CBr 294, C-H in CC(C)CC(Br)c1cccs1 401
ΔH = 720 - 695 = 25 kJ/mol